Geometry, computed (gas phase, Å, at the energy minimum)

37
C15H21N
H -3.03 -0.15 2.21
H 3.02 -1.61 0.17
H 0.86 -2.48 2.15
C 0.50 2.03 0.65
N 1.36 3.85 -2.45
C 0.06 -3.18 -0.37
H -2.73 2.40 0.55
C 0.30 -3.52 -1.63
C -2.53 0.56 1.56
H 0.66 -2.79 -2.34
H -0.53 0.18 2.09
C -0.48 1.15 0.21
H -4.19 1.85 1.54
C 1.09 2.94 -0.22
H 0.13 -4.53 -1.99
H 1.30 -0.82 1.79
H 0.80 2.02 1.69
H 2.62 -3.28 0.54
H -0.30 -3.94 0.32
C -3.18 1.66 1.20
H 1.74 4.68 -2.02
C 0.24 -1.81 0.21
C -0.85 1.20 -1.13
C 1.24 -1.82 1.36
C -0.26 2.10 -2.01
C 0.72 2.99 -1.56
H 1.86 3.62 0.15
H 0.80 4.09 -3.26
H 3.32 -2.25 1.78
H -1.55 -1.92 1.40
C -1.13 -1.27 0.63
H -0.56 2.12 -3.05
H -1.81 -1.33 -0.22
H 0.64 -1.16 -0.58
C 2.63 -2.27 0.94
C -1.13 0.17 1.17
H -1.62 0.53 -1.51
SMILES: C=C[C@H](CC)C[C@H](C=C)c1ccc(N)cc1